Geometry and vibrations, calculated (isolated molecules, Å, at the energy minimum)

**C=C(C)[C@@H](C#N)CN, C6H10N2**

Frequencies (harmonic, cm-1): 48, 120, 141, 160, 182, 230, 274, 372, 389, 415, 514, 555, 577, 733, 773, 841, 930, 936, 978, 1023, 1036, 1065, 1079, 1124, 1182, 1264, 1312, 1320, 1347, 1421, 1426, 1459, 1488, 1503, 1524, 1655, 1705, 2291, 3002, 3036, 3079, 3096, 3099, 3136, 3147, 3238, 3512, 3602
Zero-point energy: 402.8 kJ/mol
Entropy at 298.15 K (vibrations below 60 cm^-1 counted as 60): 391.0 J/(mol K)
Rotational constants (GHz): 2.271, 1.807, 1.256

18
C6H10N2
C 1.30 1.47 0.58
C 0.87 0.24 0.29
C 1.16 -0.95 1.15
C 0.02 0.02 -0.95
C 0.53 -1.11 -1.73
N 0.92 -2.02 -2.33
C -1.45 -0.23 -0.59
N -2.00 0.98 0.01
H 1.88 1.66 1.48
H 1.08 2.31 -0.06
H 0.24 -1.41 1.51
H 1.70 -1.71 0.59
H 1.76 -0.66 2.01
H 0.07 0.91 -1.57
H -2.00 -0.43 -1.51
H -1.52 -1.12 0.03
H -1.56 1.16 0.90
H -2.99 0.88 0.17

**CN[C@@]1(F)C[C@@H](N)CCC[C@@H]1C=O, C9H17FN2O**

Frequencies (harmonic, cm-1): 59, 91, 94, 115, 149, 183, 217, 236, 243, 263, 284, 307, 326, 349, 375, 420, 451, 480, 506, 534, 601, 646, 738, 794, 816, 842, 874, 877, 894, 939, 968, 1006, 1032, 1048, 1060, 1081, 1092, 1107, 1143, 1159, 1170, 1180, 1208, 1245, 1264, 1275, 1283, 1315, 1329, 1345, 1356, 1382, 1385, 1404, 1424, 1426, 1444, 1466, 1481, 1492, 1498, 1506, 1509, 1525, 1568, 1657, 1770, 2941, 3015, 3021, 3027, 3033, 3042, 3058, 3062, 3070, 3077, 3089, 3101, 3110, 3136, 3489, 3526, 3574
Zero-point energy: 691.9 kJ/mol
Entropy at 298.15 K (vibrations below 60 cm^-1 counted as 60): 474.3 J/(mol K)
Rotational constants (GHz): 1.102, 0.695, 0.487

30
C9H17FN2O
C -1.24 -1.67 -2.49
N -1.69 -0.87 -1.35
C -0.71 -0.47 -0.41
F 0.06 -1.61 0.01
C 0.28 0.52 -1.02
C 1.68 0.55 -0.42
N 2.51 1.36 -1.32
C 1.77 1.16 0.96
C 0.84 0.57 2.02
C -0.63 0.94 1.78
C -1.43 0.03 0.85
C -1.94 -1.18 1.60
O -2.92 -1.81 1.27
H -0.67 -1.07 -3.18
H -0.63 -2.53 -2.19
H -2.12 -2.03 -3.01
H -2.44 -1.35 -0.87
H 0.38 0.28 -2.08
H -0.16 1.52 -0.98
H 2.03 -0.49 -0.36
H 3.45 1.43 -0.95
H 2.59 0.91 -2.23
H 1.57 2.24 0.87
H 2.81 1.07 1.30
H 0.97 -0.51 2.07
H 1.14 0.97 2.99
H -0.67 1.97 1.41
H -1.15 0.95 2.74
H -2.31 0.57 0.49
H -1.37 -1.47 2.50

**CN[C@@]1(F)C[C@@H](N)CCC[C@H]1C=O, C9H17FN2O**

Frequencies (harmonic, cm-1): 60, 78, 114, 119, 163, 178, 201, 224, 241, 290, 296, 304, 329, 357, 373, 426, 451, 471, 504, 580, 609, 680, 708, 751, 788, 851, 855, 867, 909, 935, 956, 998, 1024, 1040, 1066, 1091, 1097, 1118, 1146, 1159, 1160, 1204, 1223, 1242, 1252, 1258, 1279, 1316, 1323, 1350, 1356, 1380, 1395, 1399, 1421, 1424, 1434, 1464, 1476, 1492, 1499, 1506, 1511, 1522, 1549, 1658, 1775, 2947, 2970, 3017, 3021, 3022, 3026, 3050, 3053, 3064, 3077, 3102, 3105, 3108, 3140, 3497, 3553, 3584
Zero-point energy: 691.5 kJ/mol
Entropy at 298.15 K (vibrations below 60 cm^-1 counted as 60): 473.7 J/(mol K)
Rotational constants (GHz): 0.974, 0.687, 0.486

30
C9H17FN2O
C -0.19 -1.29 2.91
N -0.93 -0.58 1.87
C -0.18 0.26 1.02
F 0.41 1.34 1.77
C 0.99 -0.49 0.40
C 1.58 0.08 -0.88
N 2.96 -0.42 -0.98
C 0.84 -0.39 -2.12
C -0.55 0.20 -2.34
C -1.51 0.08 -1.16
C -1.09 0.96 0.01
C -2.25 1.60 0.73
O -3.42 1.48 0.43
H 0.42 -2.07 2.47
H -0.91 -1.78 3.57
H 0.44 -0.64 3.51
H -1.71 -0.09 2.27
H 0.69 -1.52 0.21
H 1.77 -0.53 1.17
H 1.55 1.18 -0.83
H 3.51 -0.07 -0.21
H 3.39 -0.09 -1.83
H 1.45 -0.16 -3.00
H 0.78 -1.48 -2.07
H -0.99 -0.29 -3.21
H -0.46 1.26 -2.61
H -1.59 -0.96 -0.83
H -2.51 0.38 -1.47
H -0.51 1.81 -0.37
H -1.97 2.24 1.59

**CN[C@@]1(F)C[C@H](N)CCC[C@H]1C=O, C9H17FN2O**

Frequencies (harmonic, cm-1): 76, 80, 107, 114, 151, 177, 213, 217, 232, 247, 259, 304, 314, 328, 376, 403, 460, 479, 524, 560, 583, 711, 735, 770, 814, 845, 871, 886, 902, 933, 962, 974, 1000, 1046, 1075, 1085, 1102, 1121, 1145, 1159, 1162, 1179, 1191, 1251, 1259, 1289, 1296, 1322, 1334, 1358, 1366, 1391, 1400, 1403, 1408, 1420, 1431, 1466, 1487, 1492, 1500, 1507, 1508, 1524, 1555, 1658, 1768, 2976, 3003, 3028, 3033, 3035, 3043, 3048, 3066, 3084, 3088, 3089, 3101, 3103, 3136, 3481, 3537, 3567
Zero-point energy: 691.9 kJ/mol
Entropy at 298.15 K (vibrations below 60 cm^-1 counted as 60): 475.1 J/(mol K)
Rotational constants (GHz): 1.112, 0.657, 0.531

30
C9H17FN2O
C 0.55 0.84 2.61
N 1.00 0.30 1.34
C 0.20 -0.72 0.77
F 0.11 -1.85 1.66
C -1.25 -0.33 0.56
C -1.54 0.89 -0.31
N -2.98 1.13 -0.44
C -0.94 0.81 -1.71
C 0.58 0.98 -1.73
C 1.41 -0.28 -1.49
C 0.87 -1.30 -0.48
C 2.00 -2.20 -0.00
O 3.07 -1.77 0.36
H 1.33 1.50 2.99
H 0.35 0.07 3.36
H -0.34 1.44 2.47
H 1.96 0.00 1.38
H -1.70 -0.18 1.54
H -1.75 -1.20 0.12
H -1.11 1.77 0.18
H -3.41 0.36 -0.93
H -3.41 1.17 0.47
H -1.24 -0.12 -2.19
H -1.39 1.62 -2.29
H 0.88 1.39 -2.70
H 0.85 1.73 -0.98
H 1.53 -0.82 -2.44
H 2.41 0.01 -1.18
H 0.12 -1.95 -0.95
H 1.80 -3.28 0.02

**N#Cc1ccc([C@@H]2CC[C@@H]2Cl)cc1, C11H10ClN**

Frequencies (harmonic, cm-1): 34, 54, 102, 118, 150, 196, 238, 294, 347, 406, 416, 436, 526, 552, 561, 614, 654, 689, 721, 747, 789, 846, 853, 899, 927, 949, 973, 988, 993, 1033, 1042, 1065, 1103, 1134, 1197, 1200, 1221, 1235, 1242, 1257, 1274, 1278, 1300, 1315, 1338, 1369, 1438, 1480, 1502, 1551, 1609, 1662, 2281, 3032, 3074, 3078, 3130, 3138, 3151, 3184, 3190, 3210, 3211
Zero-point energy: 476.1 kJ/mol
Entropy at 298.15 K (vibrations below 60 cm^-1 counted as 60): 444.1 J/(mol K)
Rotational constants (GHz): 1.777, 0.364, 0.332

23
C11H10ClN
N -3.58 -1.50 4.00
C -2.79 -1.22 3.21
C -1.80 -0.88 2.22
C -1.48 -1.80 1.22
C -0.53 -1.46 0.27
C 0.11 -0.22 0.30
C 1.15 0.11 -0.72
C 1.51 1.58 -1.05
C 1.74 1.13 -2.51
C 0.89 -0.12 -2.23
Cl -0.82 0.14 -2.68
C -0.23 0.68 1.30
C -1.17 0.36 2.26
H -1.97 -2.76 1.19
H -0.28 -2.17 -0.51
H 2.07 -0.43 -0.48
H 0.64 2.22 -0.97
H 2.35 2.03 -0.52
H 1.40 1.78 -3.31
H 2.78 0.85 -2.69
H 1.19 -1.06 -2.67
H 0.26 1.65 1.33
H -1.43 1.06 3.04

**N#Cc1ccc([C@@H]2CC[C@H]2Cl)cc1, C11H10ClN**

Frequencies (harmonic, cm-1): 22, 62, 78, 138, 153, 192, 226, 288, 346, 383, 405, 446, 504, 543, 555, 562, 654, 686, 747, 765, 806, 852, 860, 892, 928, 952, 978, 995, 1006, 1028, 1042, 1090, 1113, 1133, 1200, 1213, 1221, 1223, 1247, 1249, 1263, 1270, 1306, 1315, 1340, 1384, 1438, 1490, 1508, 1550, 1607, 1661, 2281, 3053, 3073, 3085, 3106, 3137, 3154, 3186, 3187, 3209, 3210
Zero-point energy: 476.1 kJ/mol
Entropy at 298.15 K (vibrations below 60 cm^-1 counted as 60): 447.0 J/(mol K)
Rotational constants (GHz): 1.743, 0.334, 0.287

23
C11H10ClN
N -2.76 3.22 -3.63
C -2.13 2.60 -2.88
C -1.36 1.83 -1.95
C -1.48 2.06 -0.58
C -0.73 1.31 0.31
C 0.15 0.32 -0.15
C 0.96 -0.47 0.82
C 1.33 -1.95 0.52
C 1.18 -2.24 2.03
C 0.31 -0.99 2.12
Cl 0.42 0.02 3.57
C 0.25 0.09 -1.52
C -0.49 0.84 -2.42
H -2.16 2.82 -0.23
H -0.82 1.50 1.37
H 1.87 0.08 1.10
H 2.30 -2.14 0.07
H 0.55 -2.43 -0.06
H 2.12 -2.08 2.56
H 0.73 -3.18 2.34
H -0.75 -1.21 1.96
H 0.92 -0.67 -1.88
H -0.41 0.66 -3.48